## Electron affinities of radicals, calculated (gas phase, 298.15 K, ±2 kJ/mol)

radical: anion | electron affinity (kJ/mol)
CC(C)(C)CNC(=O)[CH]F: CC(C)(C)CNC(=O)[CH-]F | 139.9
N[C](C(N)=O)C(=O)NCOC(F)(F)F: NC(=O)[C-](N)C(=O)NCOC(F)(F)F | 224.6
CC(C)(C)C[N]C(=O)CF: CC(C)(C)C[N-]C(=O)CF | 289.9
[NH]C(=O)C(N)C(=O)NCOC(F)(F)F: [NH-]C(=O)C(N)C(=O)NCOC(F)(F)F | 335.7
[C]#CC(CN)P(C)ON=C(F)c1nnno1: [C-]#CC(CN)P(C)ON=C(F)c1nnno1 | 353.3
NC(=O)C(N)C(=O)[N]COC(F)(F)F: NC(=O)C(N)C(=O)[N-]COC(F)(F)F | 373.0
[O]S(=O)(=O)OC=CCC1CC1: O=S(=O)([O-])OC=CCC1CC1 | 485.8